## Calculated acidities (isolated molecules, 298.15 K, ±0.02 eV)

### CC(=O)CCC(O)(C#N)C#N

ion formed                atom  deprotonation enthalpy (eV)
CC(=O)[CH-]CC(O)(C#N)C#N  C     14.367
CC(=O)CCC([O-])(C#N)C#N   O     14.412

### CC(=O)CCC(O)(C#N)S(C)(=O)=O

ion formed                        atom  deprotonation enthalpy (eV)
CC(=O)CCC([O-])(C#N)S(C)(=O)=O    O     14.403
[CH2-]S(=O)(=O)C(O)(C#N)CCC(C)=O  C     15.194

### CC(=O)NC(C)(O)C#N

ion formed              atom  deprotonation enthalpy (eV)
CC(=O)[N-]C(C)(O)C#N    N     14.607
CC(=O)NC(C)([O-])C#N    O     14.907
[CH2-]C(=O)NC(C)(O)C#N  C     15.427

### CC(=O)NCC(O)(C#N)CC(=O)O

ion formed                     atom  deprotonation enthalpy (eV)
CC(=O)NCC(O)(C#N)CC(=O)[O-]    O     13.922
CC(=O)[N-]CC(O)(C#N)CC(=O)O    N     14.216
CC(=O)NCC(O)(C#N)[CH-]C(=O)O   C     14.709
[CH2-]C(=O)NCC(O)(C#N)CC(=O)O  C     15.443

### CC(=O)OC(O)(C#N)CC1CCC1

ion formed                    atom  deprotonation enthalpy (eV)
[CH2-]C(=O)OC(O)(C#N)CC1CCC1  C     15.211

### CC(=O)OC(O)(C#N)Cc1ccncc1

ion formed                      atom  deprotonation enthalpy (eV)
CC(=O)OC([O-])(C#N)Cc1ccncc1    O     14.395
[CH2-]C(=O)OC(O)(C#N)Cc1ccncc1  C     14.988

### CC(=O)OCC(O)(C#N)C(=O)O

ion formed                  atom  deprotonation enthalpy (eV)
CC(=O)OCC(O)(C#N)C(=O)[O-]  O     13.693